Tautomers (calculated, isolated molecules, 298.15 K, ±1.9 kJ/mol):

tautomer A: tautomer B; ΔH (A to B) (kJ/mol); ΔG (A to B) (kJ/mol)
COC(=O)C1CN=C(O)C1: COC(=O)C1CNC(=O)C1; -44; -44
COC(O)=C1CN=C(O)C1: COC(=O)C1CNC(=O)C1; -158; -156
COC(O)=C1C=C(O)NC1: COC(=O)C1CNC(=O)C1; -208; -205
COC(=O)N1CC(Br)C=C1O: COC(=O)N1CC(Br)CC1=O; -50; -51
COC(=O)N1CC(C#N)C=C1O: COC(=O)N1CC(C#N)CC1=O; -62; -62